Computed enthalpies of isomers (isolated molecules, 298.15 K)

C14H18OSi (±1.1 kJ/mol):

| isomer | enthalpy above the lowest of these (kJ/mol) |
| --- | --- |
| C=C/C=C(\C(=O)[Si](C)(C)C)c1ccccc1 | 3.1 |
| C=C/C=C(/C(=O)[Si](C)(C)C)c1ccccc1 | 0.0 |

C11H18S2 (±2 kJ/mol):

| isomer | enthalpy above the lowest of these (kJ/mol) |
| --- | --- |
| C1C[C@@H]2SC[C@H]3C[C@@H]3CC[C@H]2CS1 | 149.0 |
| C1CC[C@@H]2C[C@H]3SCSC[C@@]23CC1 | 110.7 |
| C1CC[C@@]23SCC[C@@H]2CC[C@H]3SC1 | 29.6 |
| C1C[C@@H]2CCC[C@@]23CSCS[C@@H]3C1 | 26.4 |
| C1CS[C@@H]2S[C@H]3CCC[C@@H]3C[C@@H]2C1 | 24.3 |
| C1CC[C@@H]2C[C@H]3SCS[C@H]3C[C@H]2C1 | 0.0 |

C13H13NOS (±3 kJ/mol):

| isomer | enthalpy above the lowest of these (kJ/mol) |
| --- | --- |
| COc1ccc([C@@H]2N[C@H]2c2cccs2)cc1 | 18.8 |
| O/N=C(/Cc1ccccc1)Cc1cccs1 | 11.5 |
| Cc1ccc(C/C(=N\O)c2cccs2)cc1 | 0.0 |

C10H16O3 (±1 kJ/mol):

| isomer | enthalpy above the lowest of these (kJ/mol) |
| --- | --- |
| COC(=O)[C@@H]1CCC[C@H](C(C)=O)C1 | 0.9 |
| COC(=O)[C@@H]1CCC[C@@H](C(C)=O)C1 | 0.0 |